Computed conformers of CC(=O)Oc1ccnc(C(N)=O)c1 (gas phase, atoms numbered as in the SMILES, hydrogens last, ±0.1 kcal/mol)

{"conformer": "1", "shape": "C1-C2-O4-C5 179°; C2-O4-C5-C6 -51°; N8-C9-C10-N11 0°; C9-C10-N11-H19 -179°", "delta_e_kcal_per_mol": 0.00}
{"conformer": "2", "shape": "C1-C2-O4-C5 178°; C2-O4-C5-C6 130°; N8-C9-C10-N11 0°; C9-C10-N11-H19 -1°", "delta_e_kcal_per_mol": 0.47}
{"conformer": "3", "shape": "C1-C2-O4-C5 10°; C2-O4-C5-C6 -115°; N8-C9-C10-N11 0°; C9-C10-N11-H19 0°", "delta_e_kcal_per_mol": 4.72}